Calculated positions (Å) and forces (eV/Å, ±0.009), distorted molecules. Atoms in the order of the SMILES, hydrogens last

COc1ccc(CNC(=O)CN)cc1:

Energy above the relaxed shape: 0.396 eV

atom x y z Fx Fy Fz
C1 3.233 1.770 -3.280 -0.968 -0.631 -1.449
O2 3.228 0.820 -2.255 -0.393 -0.118 0.870
C3 2.003 0.424 -1.777 -1.115 1.633 -1.870
C4 1.993 -0.483 -0.763 1.094 -1.124 1.372
C5 0.802 -0.980 -0.235 0.601 -0.052 -0.082
C6 -0.430 -0.596 -0.748 0.967 0.296 0.142
C7 -1.699 -1.081 -0.165 -0.399 -2.059 0.264
N8 -1.925 -0.649 1.196 -0.307 0.361 -0.182
C9 -1.601 -1.363 2.287 0.388 0.638 -0.405
O10 -1.091 -2.451 2.247 0.485 -1.716 -0.083
C11 -1.842 -0.696 3.599 0.750 0.842 1.000
N12 -2.010 0.747 3.472 -1.696 -0.543 0.058
C13 -0.394 0.315 -1.778 -1.294 1.243 -1.140
C14 0.746 0.893 -2.310 2.081 -1.606 1.200
H15 2.711 1.341 -4.174 0.591 0.313 0.428
H16 2.710 2.692 -3.068 -0.085 0.257 0.557
H17 4.258 1.981 -3.515 0.394 0.021 -0.084
H18 2.988 -0.810 -0.374 -1.093 0.223 -0.293
H19 0.867 -1.689 0.567 -0.132 -0.238 0.296
H20 -1.687 -2.212 -0.163 -0.034 1.159 0.205
H21 -2.551 -0.803 -0.772 -0.121 0.256 -0.141
H22 -2.209 0.296 1.378 -0.138 0.233 0.014
H23 -2.737 -1.091 4.018 -0.799 -0.435 0.232
H24 -1.033 -0.980 4.311 -0.365 0.023 -0.686
H25 -2.570 1.122 4.226 0.072 -0.063 -0.083
H26 -1.154 1.212 3.481 1.576 0.815 0.016
H27 -1.337 0.654 -2.221 0.192 -0.203 0.244
H28 0.732 1.556 -3.138 -0.252 0.476 -0.401

O[C@@H](CS)[C@H](O)c1ccncc1:

Energy above the relaxed shape: 4.449 eV

atom x y z Fx Fy Fz
O1 -1.897 2.050 -0.931 -0.145 -1.874 1.582
C2 -0.804 1.073 -0.710 -0.082 3.743 -4.664
C3 0.498 1.817 -0.427 -0.951 1.086 1.914
S4 0.882 3.143 -1.561 0.071 0.284 -0.288
C5 -1.400 0.230 0.251 3.894 -6.320 0.743
O6 -1.533 0.825 1.472 -2.322 1.196 -0.534
C7 -0.251 -0.945 0.456 -3.227 5.569 2.366
C8 -0.055 -1.831 -0.490 2.354 -4.085 -1.796
C9 0.978 -2.741 -0.169 2.712 -3.934 -3.159
N10 1.868 -2.845 1.044 -2.928 -3.811 -8.880
C11 1.303 -2.073 1.795 3.647 6.529 8.600
C12 0.539 -0.891 1.560 -1.695 -0.853 2.371
H13 -1.511 2.676 -1.482 0.750 2.122 -1.515
H14 -0.677 0.638 -1.759 -0.039 -0.296 1.511
H15 0.522 2.320 0.578 -0.866 0.043 -0.856
H16 1.295 1.187 -0.207 1.553 -1.586 -0.642
H17 1.119 2.484 -2.710 -0.036 -0.215 0.284
H18 -2.260 -0.254 -0.248 -0.148 0.223 0.870
H19 -2.226 1.418 1.113 0.144 0.809 1.737
H20 -0.640 -1.783 -1.413 0.471 -0.672 0.239
H21 1.313 -3.611 -0.965 -1.074 2.454 1.895
H22 2.112 -2.052 2.705 -2.763 0.539 -0.597
H23 0.263 -0.199 2.412 0.678 -0.951 -1.179

CC#C[C@H]1C[C@H]1/C=C/S:

Energy above the relaxed shape: 0.167 eV

atom x y z Fx Fy Fz
C1 -1.336 -3.040 0.534 -0.246 0.429 -0.203
C2 -1.207 -1.728 -0.126 -0.087 -2.446 1.057
C3 -1.050 -0.670 -0.640 0.362 2.485 -1.536
C4 -0.872 0.613 -1.319 -0.590 -0.873 0.673
C5 -0.955 1.864 -0.467 -0.658 0.716 0.138
C6 0.345 1.434 -1.054 1.520 -0.253 0.996
C7 1.437 0.871 -0.153 -1.174 0.511 -0.753
C8 1.548 1.186 1.136 1.109 -0.387 -0.009
S9 2.828 0.605 2.237 -0.179 -0.318 -0.690
H10 -0.534 -3.184 1.244 0.190 0.036 0.195
H11 -2.280 -3.066 1.079 0.055 -0.204 -0.048
H12 -1.293 -3.874 -0.171 -0.128 0.242 0.002
H13 -1.273 0.677 -2.314 -0.151 -0.061 -0.143
H14 -1.171 1.735 0.613 0.374 0.024 -0.958
H15 -1.432 2.735 -0.930 0.149 -0.427 0.305
H16 0.729 1.973 -1.921 -0.177 0.010 0.257
H17 2.089 0.167 -0.641 0.299 -0.163 0.102
H18 0.914 1.915 1.598 -0.304 0.181 0.186
H19 3.419 -0.264 1.362 -0.363 0.499 0.429

C/N=C(\S)Cc1ccc(OC)cc1:

Energy above the relaxed shape: 11.001 eV

atom x y z Fx Fy Fz
C1 4.563 -0.251 0.498 -2.107 -2.651 1.275
N2 3.308 0.050 1.204 11.550 -7.798 5.540
C3 2.405 0.591 0.830 -4.548 5.943 -9.567
S4 2.744 1.244 -1.018 -3.704 0.623 0.134
C5 1.162 0.868 1.343 6.520 6.594 9.107
C6 0.163 0.396 0.742 -16.288 -7.379 -6.454
C7 -1.198 1.126 0.239 7.471 2.583 1.800
C8 -2.194 0.606 -0.462 12.038 -8.887 5.896
C9 -2.141 -0.781 -0.573 -6.107 -0.680 -1.330
O10 -3.407 -1.396 -1.040 1.699 0.213 1.480
C11 -4.514 -0.636 -1.455 9.009 -6.449 -8.434
C12 -1.307 -1.642 -0.026 4.588 7.180 2.922
C13 -0.175 -0.975 0.731 1.711 -2.635 -0.484
H14 4.505 -0.979 -0.298 -1.170 1.077 -1.609
H15 5.119 -0.981 1.013 0.869 -0.297 2.283
H16 5.156 0.567 0.406 1.438 2.432 -0.932
H17 1.302 1.495 -1.189 2.461 -0.242 -0.061
H18 1.089 1.959 1.451 0.107 0.111 -0.029
H19 1.422 0.533 2.407 -1.330 0.107 -0.683
H20 -0.872 2.197 0.350 -1.614 -0.536 -0.275
H21 -2.844 1.057 -0.780 -12.195 8.599 -5.919
H22 -4.935 -1.263 -2.157 -2.281 -1.038 -0.601
H23 -4.794 0.150 -1.132 -4.433 9.065 5.901
H24 -3.913 0.134 -2.476 -1.391 -1.534 1.727
H25 -1.328 -2.592 -0.144 -0.422 -6.020 -0.401
H26 0.612 -1.723 1.259 -1.874 1.620 -1.289